**Calculated geometry and vibrations (isolated molecules, Å, at the energy minimum)**

**C=C(C)/C=C/COC, C7H12O**

Frequencies (harmonic, cm-1): 45, 79, 120, 172, 185, 213, 235, 342, 362, 430, 469, 508, 581, 713, 838, 858, 912, 949, 980, 998, 1016, 1043, 1068, 1109, 1159, 1185, 1217, 1280, 1320, 1330, 1356, 1393, 1416, 1450, 1477, 1490, 1496, 1499, 1505, 1519, 1664, 1705, 2995, 2999, 3037, 3062, 3089, 3099, 3134, 3136, 3142, 3146, 3165, 3237
Zero-point energy: 460 kJ/mol
Entropy at 298.15 K (vibrations below 60 cm^-1 counted as 60): 401.1 J/(mol K)
Rotational constants (GHz): 4.415, 0.868, 0.842

20
C=C(C)/C=C/COC C7H12O
H -3.523 1.157 1.438
H -2.618 2.130 0.257
C 1.890 -1.586 0.713
H 1.196 -1.606 1.555
H -1.755 1.011 1.332
H -0.623 -1.444 -0.034
C -0.566 -0.478 -0.521
C -2.674 1.160 0.761
O -2.886 0.122 -0.171
H -2.202 -0.654 -1.884
C 1.853 -0.257 0.021
H 3.889 0.217 0.352
H 2.900 1.479 -0.570
H 2.888 -1.799 1.086
C -1.838 0.033 -1.120
C 2.942 0.521 -0.070
C 0.589 0.199 -0.553
H -1.666 1.009 -1.588
H 0.609 1.171 -1.039
H 1.596 -2.387 0.034

**C=C(C)/C=C\COC, C7H12O**

Frequencies (harmonic, cm-1): 43, 89, 115, 143, 184, 225, 240, 307, 356, 413, 456, 543, 652, 692, 786, 850, 916, 973, 992, 1001, 1022, 1030, 1066, 1101, 1170, 1187, 1223, 1253, 1275, 1280, 1382, 1413, 1447, 1459, 1481, 1489, 1500, 1502, 1508, 1521, 1681, 1699, 2957, 2992, 3017, 3033, 3046, 3095, 3130, 3141, 3141, 3147, 3175, 3238
Zero-point energy: 459 kJ/mol
Entropy at 298.15 K (vibrations below 60 cm^-1 counted as 60): 401.9 J/(mol K)
Rotational constants (GHz): 4.610, 0.890, 0.827

20
C=C(C)/C=C\COC C7H12O
H 0.681 3.733 -0.162
H 1.198 1.848 1.469
C 0.225 -3.471 -0.175
H -1.980 0.618 0.143
H -2.083 1.895 -1.189
H 1.332 -0.459 1.957
C 0.575 1.172 0.893
H -0.687 -3.765 0.354
H 1.292 2.631 -1.384
C -1.502 1.409 -0.417
C 0.669 -0.136 1.163
O 0.835 -2.363 0.442
H -0.960 -1.517 0.983
H -0.032 -3.253 -1.217
C -0.032 -1.247 0.458
H -0.308 -0.954 -0.561
H 0.936 -4.291 -0.147
C 0.387 2.955 -0.868
H -0.293 3.390 -1.597
C -0.252 1.804 -0.145

**O=C1OC[C@@H](c2ccc(Cl)cc2)[C@@H]1F, C10H8ClFO2**

Frequencies (harmonic, cm-1): 36, 56, 61, 135, 155, 206, 242, 282, 300, 344, 395, 416, 472, 504, 553, 574, 629, 645, 714, 728, 731, 839, 843, 856, 907, 956, 965, 983, 1035, 1063, 1081, 1106, 1124, 1130, 1163, 1196, 1202, 1230, 1235, 1258, 1310, 1316, 1331, 1375, 1384, 1418, 1454, 1531, 1536, 1622, 1650, 1876, 3052, 3064, 3072, 3146, 3173, 3185, 3214, 3215
Zero-point energy: 426 kJ/mol
Entropy at 298.15 K (vibrations below 60 cm^-1 counted as 60): 455.2 J/(mol K)
Rotational constants (GHz): 1.933, 0.252, 0.245

22
O=C1OC[C@@H](c2ccc(Cl)cc2)[C@@H]1F C10H8ClFO2
C 1.135 -0.687 0.492
H -0.644 -0.130 -2.757
H -2.228 -0.883 0.761
C 0.500 -2.374 2.069
H -1.688 0.751 -0.779
C -1.183 -1.105 0.933
H 0.921 2.084 -0.026
O -0.200 3.954 -1.977
H 2.534 -1.903 1.586
C -0.043 0.527 -2.136
H 0.987 0.170 -2.126
H 1.919 -0.145 -0.022
C -0.840 -2.098 1.844
C -0.599 0.692 -0.719
C -0.136 2.786 -1.757
C 1.496 -1.675 1.398
F -0.888 2.746 0.509
H -1.600 -2.649 2.378
O -0.072 1.840 -2.724
C -0.106 2.090 -0.398
Cl 0.941 -3.603 3.202
C -0.206 -0.388 0.248

**O=C1OC[C@@H](c2ccc(Cl)cc2)[C@H]1F, C10H8ClFO2**

Frequencies (harmonic, cm-1): 43, 58, 68, 139, 164, 215, 232, 264, 288, 338, 371, 418, 468, 502, 541, 636, 678, 695, 721, 738, 749, 842, 846, 850, 899, 942, 965, 986, 1005, 1036, 1064, 1085, 1123, 1131, 1139, 1202, 1204, 1224, 1241, 1275, 1306, 1328, 1331, 1360, 1378, 1408, 1449, 1527, 1535, 1620, 1649, 1863, 3048, 3080, 3141, 3151, 3179, 3204, 3214, 3218
Zero-point energy: 427 kJ/mol
Entropy at 298.15 K (vibrations below 60 cm^-1 counted as 60): 453.5 J/(mol K)
Rotational constants (GHz): 2.146, 0.255, 0.248

22
O=C1OC[C@@H](c2ccc(Cl)cc2)[C@H]1F C10H8ClFO2
H 1.731 -0.007 -1.614
H -1.926 -1.266 -1.523
H 2.173 -1.552 -0.852
C -0.031 0.039 0.498
C -0.443 0.558 2.832
C 0.118 2.325 1.284
H 0.297 3.373 1.097
C -0.353 -0.362 1.794
C -0.233 -1.679 -2.847
H -0.078 -1.979 -0.161
O 1.095 -1.714 -2.586
C 0.066 -0.986 -0.594
C 1.386 -1.010 -1.367
H -0.534 -1.408 2.000
C 0.205 1.395 0.257
Cl -0.312 3.054 3.847
H 0.447 1.736 -0.738
H -0.691 0.242 3.834
F -1.047 0.416 -2.187
O -0.731 -2.185 -3.805
C -0.206 1.898 2.565
C -0.931 -0.889 -1.736